## Enthalpies of isomers, calculated (isolated molecules, 298.15 K)

### C9H14O3 (±0.2 kcal/mol)

isomer	relative enthalpy (kcal/mol)
CC(=O)O/C=C\[C@H]1C[C@@H]1CCO	0.0
CC(=O)O/C=C\[C@H]1C[C@H]1CCO	3.3
CC(=O)O/C=C/[C@H]1C[C@@H]1CCO	3.3
CC(=O)O/C=C/[C@H]1C[C@H]1CCO	3.3

### C5H12BNO5S (±0.2 kcal/mol)

isomer	relative enthalpy (kcal/mol)
CO/C(CS(C)(=O)=O)=N/CB(O)O	0.0
CO/C(CS(C)(=O)=O)=N\CB(O)O	3.8

### C14H13F2N5O2 (±1 kcal/mol)

isomer	relative enthalpy (kcal/mol)
CC(=O)Nc1nccnc1NC(=O)Nc1ccc(C(F)F)cc1	0.0
COC[C@H](Nc1ccccc1)c1nnc(C(F)F)c2nnoc12	111.9

### C7H10O4 (±0.2 kcal/mol)

isomer	relative enthalpy (kcal/mol)
COC(=O)[C@H]1C[C@@H]1C(=O)OC	0.0
COC(=O)[C@@H]1C[C@@H]1C(=O)OC	4.5

### C6H10N2O5 (±0.2 kcal/mol)

isomer	relative enthalpy (kcal/mol)
CC(=O)N[C@H]1CO[C@@H](O[N+](=O)[O-])C1	0.0
CC(=O)N[C@H]1CO[C@H](O[N+](=O)[O-])C1	1.1

### C6H7F3O2S (±0.2 kcal/mol)

isomer	relative enthalpy (kcal/mol)
CS[C@H]1C[C@H](C(F)(F)F)OC1=O	0.0
CS[C@H]1C[C@@H](C(F)(F)F)OC1=O	1.7